Calculated reaction enthalpies from bond strengths (gas phase, 298.15 K, bond dissociation enthalpies in kcal/mol, from a machine-learned potential, ±0.5 kcal/mol):

CC(=O)Oc1nc(CN)co1 + C → CC + NCc1coc(OC=O)n1
Broken: C-C in CC(=O)Oc1nc(CN)co1 95.3, C-H in C 104.7
Formed: C-C in CC 90.0, C-H in NCc1coc(OC=O)n1 99.0
ΔH = 200.0 - 189.0 = 11.0 kcal/mol